**Conformers, calculated (gas phase, atoms numbered as in the SMILES, hydrogens last, ±0.004 eV)**

O[C@H](/C=C\c1ccc(Cl)cc1)c1ccccc1

| conformer | shape | relative energy (eV) |
| --- | --- | --- |
| 1 | H18-O1-C2-C3 170°; O1-C2-C3-C4 99°; C3-C4-C5-C6 141°; O1-C2-C12-C13 37° | 0.000 |
| 2 | H18-O1-C2-C3 50°; O1-C2-C3-C4 90°; C3-C4-C5-C6 146°; O1-C2-C12-C13 173° | 0.016 |
| 3 | H18-O1-C2-C3 170°; O1-C2-C3-C4 135°; C3-C4-C5-C6 41°; O1-C2-C12-C13 64° | 0.020 |
| 4 | H18-O1-C2-C3 170°; O1-C2-C3-C4 130°; C3-C4-C5-C6 -135°; O1-C2-C12-C13 59° | 0.023 |
| 5 | H18-O1-C2-C3 -54°; O1-C2-C3-C4 125°; C3-C4-C5-C6 -87°; O1-C2-C12-C13 33° | 0.078 |

O[C@H](/C=C/c1ccc(F)cc1)C(F)F

| conformer | shape | relative energy (eV) |
| --- | --- | --- |
| 1 | H15-O1-C2-C3 -177°; O1-C2-C3-C4 0°; C3-C4-C5-C6 -5°; O1-C2-C12-F13 -59° | 0.000 |
| 2 | H15-O1-C2-C3 178°; O1-C2-C3-C4 134°; C3-C4-C5-C6 -166°; O1-C2-C12-F13 -56° | 0.039 |
| 3 | H15-O1-C2-C3 57°; O1-C2-C3-C4 115°; C3-C4-C5-C6 -14°; O1-C2-C12-F13 -176° | 0.062 |
| 4 | H15-O1-C2-C3 170°; O1-C2-C3-C4 128°; C3-C4-C5-C6 172°; O1-C2-C12-F13 -55° | 0.064 |
| 5 | H15-O1-C2-C3 55°; O1-C2-C3-C4 -122°; C3-C4-C5-C6 -12°; O1-C2-C12-F13 -175° | 0.102 |

O[C@H](/C=C\c1ccc(F)cc1)C(F)F

| conformer | shape | relative energy (eV) |
| --- | --- | --- |
| 1 | H15-O1-C2-C3 51°; O1-C2-C3-C4 90°; C3-C4-C5-C6 146°; O1-C2-C12-F13 -176° | 0.000 |
| 2 | H15-O1-C2-C3 -179°; O1-C2-C3-C4 129°; C3-C4-C5-C6 -138°; O1-C2-C12-F13 -177° | 0.012 |
| 3 | H15-O1-C2-C3 168°; O1-C2-C3-C4 97°; C3-C4-C5-C6 -37°; O1-C2-C12-F13 63° | 0.040 |
| 4 | H15-O1-C2-C3 -50°; O1-C2-C3-C4 124°; C3-C4-C5-C6 46°; O1-C2-C12-F13 -169° | 0.044 |
| 5 | H15-O1-C2-C3 47°; O1-C2-C3-C4 -17°; C3-C4-C5-C6 -63°; O1-C2-C12-F13 69° | 0.108 |

O[C@H](/C=C\c1ccc(F)cc1)CF

| conformer | shape | relative energy (eV) |
| --- | --- | --- |
| 1 | H14-O1-C2-C3 169°; O1-C2-C3-C4 97°; C3-C4-C5-C6 -38°; O1-C2-C12-F13 -58° | 0.000 |
| 2 | H14-O1-C2-C3 63°; O1-C2-C3-C4 90°; C3-C4-C5-C6 146°; O1-C2-C12-F13 62° | 0.004 |
| 3 | H14-O1-C2-C3 -54°; O1-C2-C3-C4 128°; C3-C4-C5-C6 43°; O1-C2-C12-F13 -174° | 0.037 |

O[C@H](/C=C/c1ccc(F)cc1)c1ccccc1

| conformer | shape | relative energy (eV) |
| --- | --- | --- |
| 1 | H18-O1-C2-C3 -51°; O1-C2-C3-C4 119°; C3-C4-C5-C6 -10°; O1-C2-C12-C13 -168° | 0.000 |
| 2 | H18-O1-C2-C3 170°; O1-C2-C3-C4 -3°; C3-C4-C5-C6 10°; O1-C2-C12-C13 55° | 0.006 |
| 3 | H18-O1-C2-C3 -177°; O1-C2-C3-C4 -134°; C3-C4-C5-C6 -167°; O1-C2-C12-C13 -143° | 0.018 |
| 4 | H18-O1-C2-C3 83°; O1-C2-C3-C4 1°; C3-C4-C5-C6 12°; O1-C2-C12-C13 -90° | 0.031 |

O[C@H](/C=C\c1ccc(F)cc1)c1ccccc1

| conformer | shape | relative energy (eV) |
| --- | --- | --- |
| 1 | H18-O1-C2-C3 169°; O1-C2-C3-C4 99°; C3-C4-C5-C6 -39°; O1-C2-C12-C13 44° | 0.000 |
| 2 | H18-O1-C2-C3 -25°; O1-C2-C3-C4 102°; C3-C4-C5-C6 145°; O1-C2-C12-C13 20° | 0.035 |
| 3 | H18-O1-C2-C3 -54°; O1-C2-C3-C4 124°; C3-C4-C5-C6 -135°; O1-C2-C12-C13 -128° | 0.035 |
| 4 | H18-O1-C2-C3 173°; O1-C2-C3-C4 139°; C3-C4-C5-C6 -92°; O1-C2-C12-C13 -134° | 0.064 |
| 5 | H18-O1-C2-C3 173°; O1-C2-C3-C4 146°; C3-C4-C5-C6 -87°; O1-C2-C12-C13 -130° | 0.068 |